## Vibrations (computed, isolated molecules, harmonic)

### CS[C@H](O)/C=C/C(=O)[C@H]1CO1, C7H10O3S

Vibrational wavenumbers, cm⁻¹: 22, 64, 83, 90, 116, 140, 149, 218, 246, 264, 292, 324, 377, 434, 488, 577, 639, 685, 728, 762, 862, 880, 887, 928, 948, 980, 984, 1002, 1022, 1098, 1138, 1160, 1170, 1195, 1234, 1260, 1278, 1313, 1350, 1356, 1400, 1412, 1474, 1492, 1526, 1683, 1747, 3021, 3054, 3112, 3149, 3154, 3174, 3182, 3212, 3220, 3826
Zero-point energy: 102.3 kcal/mol
Entropy at 298.15 K (vibrations below 60 cm^-1 counted as 60): 466.7 J/(mol K)
Rotational constants (GHz): 1.729, 0.459, 0.440

### CS[C@H](O)/C=C/C(=O)[C@@H]1CO1, C7H10O3S

Vibrational wavenumbers, cm⁻¹: 28, 68, 69, 88, 115, 138, 146, 205, 228, 265, 292, 333, 360, 435, 489, 580, 620, 696, 739, 763, 863, 880, 890, 927, 940, 981, 983, 994, 1023, 1097, 1135, 1161, 1170, 1196, 1210, 1260, 1289, 1306, 1344, 1355, 1402, 1417, 1475, 1493, 1527, 1685, 1751, 3051, 3058, 3114, 3143, 3157, 3173, 3175, 3209, 3214, 3793
Zero-point energy: 102.2 kcal/mol
Entropy at 298.15 K (vibrations below 60 cm^-1 counted as 60): 469.8 J/(mol K)
Rotational constants (GHz): 2.300, 0.389, 0.351

### NCOO, CH5NO2

Vibrational wavenumbers, cm⁻¹: 175, 216, 325, 433, 560, 822, 857, 948, 988, 1163, 1280, 1354, 1389, 1407, 1492, 1677, 3065, 3127, 3529, 3619, 3793
Zero-point energy: 46.1 kcal/mol
Entropy at 298.15 K (vibrations below 60 cm^-1 counted as 60): 293.6 J/(mol K)
Rotational constants (GHz): 16.713, 5.753, 4.830

### N#CC[C@H]1C[C@H]1/C=C/CCO, C9H13NO

Vibrational wavenumbers, cm⁻¹: 50, 66, 92, 119, 125, 161, 214, 268, 306, 342, 350, 366, 388, 458, 502, 549, 615, 785, 816, 831, 865, 887, 893, 930, 953, 981, 999, 1008, 1060, 1070, 1102, 1106, 1123, 1139, 1155, 1192, 1226, 1265, 1270, 1309, 1326, 1338, 1374, 1387, 1404, 1423, 1432, 1470, 1484, 1502, 1520, 1726, 2291, 3020, 3030, 3068, 3069, 3093, 3117, 3133, 3140, 3149, 3161, 3178, 3238, 3808
Zero-point energy: 128.4 kcal/mol
Entropy at 298.15 K (vibrations below 60 cm^-1 counted as 60): 446.1 J/(mol K)
Rotational constants (GHz): 1.373, 0.890, 0.653

### N#CC[C@H]1C[C@@H]1/C=C/CCO, C9H13NO

Vibrational wavenumbers, cm⁻¹: 26, 48, 68, 93, 138, 141, 178, 271, 289, 344, 362, 364, 382, 430, 486, 577, 626, 784, 807, 815, 865, 880, 916, 927, 966, 997, 1008, 1024, 1066, 1089, 1096, 1115, 1130, 1135, 1162, 1210, 1226, 1243, 1261, 1312, 1326, 1337, 1368, 1372, 1377, 1431, 1446, 1480, 1482, 1513, 1522, 1716, 2299, 3001, 3038, 3056, 3094, 3099, 3107, 3130, 3137, 3141, 3145, 3178, 3236, 3799
Zero-point energy: 128.2 kcal/mol
Entropy at 298.15 K (vibrations below 60 cm^-1 counted as 60): 455.2 J/(mol K)
Rotational constants (GHz): 3.096, 0.408, 0.400

### N#CC[C@H]1C[C@@H]1/C=C\CCO, C9H13NO

Vibrational wavenumbers, cm⁻¹: 41, 81, 97, 122, 156, 164, 182, 273, 282, 348, 370, 383, 443, 511, 530, 543, 654, 735, 793, 800, 820, 884, 933, 962, 983, 994, 997, 1048, 1054, 1076, 1095, 1113, 1117, 1131, 1160, 1190, 1228, 1258, 1276, 1297, 1320, 1327, 1350, 1404, 1420, 1437, 1454, 1474, 1498, 1508, 1515, 1694, 2300, 3010, 3059, 3066, 3083, 3106, 3120, 3123, 3140, 3141, 3162, 3178, 3233, 3773
Zero-point energy: 128.7 kcal/mol
Entropy at 298.15 K (vibrations below 60 cm^-1 counted as 60): 441.5 J/(mol K)
Rotational constants (GHz): 1.327, 0.930, 0.586